Geometry and vibrations of COC(=O)C1CCN(NC(C)=O)CC1, C9H16N2O3 (calculated, isolated molecules, Å, at the energy minimum)

Vibrational wavenumbers, cm⁻¹: 22, 40, 43, 70, 108, 124, 130, 156, 198, 231, 245, 283, 311, 363, 393, 419, 444, 490, 497, 515, 555, 602, 642, 703, 784, 819, 827, 862, 895, 935, 959, 1010, 1021, 1035, 1052, 1060, 1076, 1136, 1148, 1176, 1184, 1186, 1206, 1217, 1234, 1294, 1296, 1316, 1328, 1351, 1355, 1375, 1384, 1408, 1415, 1420, 1468, 1480, 1481, 1483, 1492, 1497, 1499, 1501, 1509, 1517, 1763, 1795, 2929, 2935, 3036, 3048, 3061, 3063, 3066, 3092, 3105, 3108, 3114, 3134, 3148, 3176, 3181, 3498
Zero-point energy: 673 kJ/mol
Entropy at 298.15 K (vibrations below 60 cm^-1 counted as 60): 509.1 J/(mol K)
Rotational constants (GHz): 2.209, 0.267, 0.260

30
COC(=O)C1CCN(NC(C)=O)CC1
C -2.825 -3.327 2.257
O -1.635 -2.782 1.677
C -1.566 -1.440 1.707
O -2.419 -0.744 2.196
C -0.313 -0.946 1.030
C -0.051 0.520 1.345
C 1.171 1.013 0.591
N 0.994 0.820 -0.848
N 2.090 1.325 -1.548
C 2.045 2.530 -2.201
C 0.682 3.136 -2.390
O 3.070 3.040 -2.611
C 0.808 -0.589 -1.179
C -0.426 -1.137 -0.485
H -2.890 -3.057 3.308
H -2.740 -4.401 2.142
H -3.703 -2.952 1.739
H 0.518 -1.560 1.389
H -0.922 1.108 1.053
H 0.092 0.662 2.415
H 1.329 2.076 0.765
H 2.072 0.479 0.938
H 3.017 1.004 -1.293
H 0.277 3.454 -1.430
H 0.785 3.992 -3.047
H -0.013 2.411 -2.806
H 1.693 -1.175 -0.880
H 0.711 -0.663 -2.260
H -0.544 -2.192 -0.727
H -1.307 -0.603 -0.848